Reaction enthalpies from bond strengths (computed, gas phase, 298.15 K, bond dissociation enthalpies in kJ/mol, ±3 kJ/mol):

Nc1ccc(CC(=O)SCc2ccco2)cc1 + CCl -> C + Nc1ccc(CC(=O)SC(Cl)c2ccco2)cc1: ΔH 1.5 kJ/mol
  broken: H-C in Nc1ccc(CC(=O)SCc2ccco2)cc1 349.2, C-Cl in CCl 349.7
  formed: H-C in C 438.0, C-Cl in Nc1ccc(CC(=O)SC(Cl)c2ccco2)cc1 259.4